# Conformers (computed, isolated molecules, atoms numbered as in the SMILES, hydrogens last, from a machine-learned potential, ±0.4 kJ/mol)

## C=CO[C@H](/C=C/C(F)(F)F)Cc1ccccc1

| conformer | shape | ΔE (kJ/mol) |
| --- | --- | --- |
| 1 | C1-C2-O3-C4 7°; C2-O3-C4-C5 -81°; O3-C4-C5-C6 -9°; C5-C6-C7-F8 -2°; O3-C4-C11-C12 -176° | 0.0 |
| 2 | C1-C2-O3-C4 1°; C2-O3-C4-C5 -158°; O3-C4-C5-C6 -2°; C5-C6-C7-F8 -124°; O3-C4-C11-C12 -174° | 0.7 |
| 3 | C1-C2-O3-C4 8°; C2-O3-C4-C5 -83°; O3-C4-C5-C6 -6°; C5-C6-C7-F8 -119°; O3-C4-C11-C12 -67° | 1.3 |
| 4 | C1-C2-O3-C4 8°; C2-O3-C4-C5 -80°; O3-C4-C5-C6 -10°; C5-C6-C7-F8 -119°; O3-C4-C11-C12 66° | 2.7 |
| 5 | C1-C2-O3-C4 0°; C2-O3-C4-C5 -158°; O3-C4-C5-C6 -3°; C5-C6-C7-F8 -120°; O3-C4-C11-C12 60° | 3.3 |

## C=CO[C@H](/C=C\C(F)(F)F)Cc1ccccc1

| conformer | shape | ΔE (kJ/mol) |
| --- | --- | --- |
| 1 | C1-C2-O3-C4 2°; C2-O3-C4-C5 -76°; O3-C4-C5-C6 155°; C5-C6-C7-F8 -104°; O3-C4-C11-C12 -66° | 0.0 |
| 2 | C1-C2-O3-C4 -1°; C2-O3-C4-C5 -75°; O3-C4-C5-C6 145°; C5-C6-C7-F8 -13°; O3-C4-C11-C12 -176° | 0.2 |
| 3 | C1-C2-O3-C4 1°; C2-O3-C4-C5 -73°; O3-C4-C5-C6 164°; C5-C6-C7-F8 106°; O3-C4-C11-C12 68° | 0.8 |
| 4 | C1-C2-O3-C4 0°; C2-O3-C4-C5 -158°; O3-C4-C5-C6 145°; C5-C6-C7-F8 150°; O3-C4-C11-C12 66° | 4.1 |
| 5 | C1-C2-O3-C4 0°; C2-O3-C4-C5 -159°; O3-C4-C5-C6 142°; C5-C6-C7-F8 -128°; O3-C4-C11-C12 -174° | 4.3 |

## OCCc1cc2c(nn1)nc(COc1nn[nH]n1)c1cnncc12

| conformer | shape | ΔE (kJ/mol) |
| --- | --- | --- |
| 1 | H25-O1-C2-C3 63°; O1-C2-C3-C4 -71°; C2-C3-C4-C5 -155°; N10-C11-C12-O13 -120°; C11-C12-O13-C14 -176°; hydrogen bond O1-H···N9 2.10 Å | 0.0 |
| 2 | H25-O1-C2-C3 -63°; O1-C2-C3-C4 71°; C2-C3-C4-C5 154°; N10-C11-C12-O13 -144°; C11-C12-O13-C14 65°; hydrogen bond O1-H···N9 2.09 Å | 1.6 |
| 3 | H25-O1-C2-C3 -173°; O1-C2-C3-C4 66°; C2-C3-C4-C5 -85°; N10-C11-C12-O13 -120°; C11-C12-O13-C14 -177° | 3.3 |
| 4 | H25-O1-C2-C3 174°; O1-C2-C3-C4 -64°; C2-C3-C4-C5 88°; N10-C11-C12-O13 -120°; C11-C12-O13-C14 -177° | 3.3 |
| 5 | H25-O1-C2-C3 176°; O1-C2-C3-C4 -65°; C2-C3-C4-C5 81°; N10-C11-C12-O13 -121°; C11-C12-O13-C14 -180° | 4.6 |

## OB(O)COCc1ccc(Cl)cc1

| conformer | shape | ΔE (kJ/mol) |
| --- | --- | --- |
| 1 | H14-O1-B2-O3 0°; O1-B2-O3-H15 180°; O1-B2-C4-O5 179°; B2-C4-O5-C6 175°; C4-O5-C6-C7 67°; hydrogen bond O3-H···O5 2.15 Å | 0.0 |
| 2 | H14-O1-B2-O3 -180°; O1-B2-O3-H15 0°; O1-B2-C4-O5 0°; B2-C4-O5-C6 -179°; C4-O5-C6-C7 -68°; hydrogen bond O1-H···O5 2.15 Å | 0.0 |
| 3 | H14-O1-B2-O3 0°; O1-B2-O3-H15 180°; O1-B2-C4-O5 -179°; B2-C4-O5-C6 -180°; C4-O5-C6-C7 -180°; hydrogen bond O3-H···O5 2.15 Å | 1.6 |
| 4 | H14-O1-B2-O3 178°; O1-B2-O3-H15 -2°; O1-B2-C4-O5 -13°; B2-C4-O5-C6 -86°; C4-O5-C6-C7 -71°; hydrogen bond O1-H···O5 2.24 Å | 9.4 |
| 5 | H14-O1-B2-O3 0°; O1-B2-O3-H15 0°; O1-B2-C4-O5 -180°; B2-C4-O5-C6 -179°; C4-O5-C6-C7 -178° | 30.1 |

## C[C@H](c1cnc(CO)nn1)S(N)(=O)=O

| conformer | shape | ΔE (kJ/mol) |
| --- | --- | --- |
| 1 | C1-C2-C3-C4 -56°; N5-C6-C7-O8 -179°; C6-C7-O8-H22 -2°; C1-C2-S11-N12 -178°; C2-S11-N12-H23 -120°; hydrogen bond O8-H···N9 2.03 Å | 0.0 |
| 2 | C1-C2-C3-C4 159°; N5-C6-C7-O8 1°; C6-C7-O8-H22 -1°; C1-C2-S11-N12 63°; C2-S11-N12-H23 -113°; hydrogen bond O8-H···N5 2.04 Å | 3.2 |
| 3 | C1-C2-C3-C4 -61°; N5-C6-C7-O8 176°; C6-C7-O8-H22 7°; C1-C2-S11-N12 -64°; C2-S11-N12-H23 -113°; hydrogen bond O8-H···N9 2.04 Å | 3.3 |
| 4 | C1-C2-C3-C4 -42°; N5-C6-C7-O8 -2°; C6-C7-O8-H22 2°; C1-C2-S11-N12 -174°; C2-S11-N12-H23 68°; hydrogen bond O8-H···N5 2.05 Å | 3.6 |
| 5 | C1-C2-C3-C4 163°; N5-C6-C7-O8 -179°; C6-C7-O8-H22 -2°; C1-C2-S11-N12 -63°; C2-S11-N12-H23 -118°; hydrogen bond O8-H···N9 2.03 Å | 4.4 |

## CCC[Si](C)(C)NC[C@H]1C[C@H]2CCNC[C@H]2N1

| conformer | shape | ΔE (kJ/mol) |
| --- | --- | --- |
| 1 | C1-C2-C3-Si4 -176°; C2-C3-Si4-C5 -55°; C3-Si4-N7-C8 29°; Si4-N7-C8-C9 93°; N7-C8-C9-C10 -175°; C10 on C11 equatorial; N17 on C16 axial | 0.0 |
| 2 | C1-C2-C3-Si4 -176°; C2-C3-Si4-C5 -58°; C3-Si4-N7-C8 56°; Si4-N7-C8-C9 144°; N7-C8-C9-C10 -65°; C10 on C11 axial; N17 on C16 equatorial | 4.4 |
| 3 | C1-C2-C3-Si4 179°; C2-C3-Si4-C5 -178°; C3-Si4-N7-C8 -54°; Si4-N7-C8-C9 -101°; N7-C8-C9-C10 -177°; C10 on C11 axial; N17 on C16 equatorial | 7.6 |
| 4 | C1-C2-C3-Si4 -179°; C2-C3-Si4-C5 -178°; C3-Si4-N7-C8 180°; Si4-N7-C8-C9 127°; N7-C8-C9-C10 -69°; C10 on C11 equatorial; N17 on C16 axial | 9.5 |
| 5 | C1-C2-C3-Si4 79°; C2-C3-Si4-C5 -62°; C3-Si4-N7-C8 63°; Si4-N7-C8-C9 -95°; N7-C8-C9-C10 -175°; C10 on C11 axial; N17 on C16 equatorial | 11.4 |